Acidities, calculated (gas phase, 298.15 K, from a machine-learned potential, ±0.02 eV)

**OCCCCCc1ccccc1**

ion formed	atom	deprotonation enthalpy (eV)
[O-]CCCCCc1ccccc1	O	15.983

**C#CN1CC(N)CC1=O**

ion formed	atom	deprotonation enthalpy (eV)
C#CN1CC(N)[CH-]C1=O	C	15.623
[C-]#CN1CC(N)CC1=O	C	16.080
C#CN1CC([NH-])CC1=O	N	16.354

**FC(F)Nc1nnns1**

ion formed	atom	deprotonation enthalpy (eV)
FC(F)[N-]c1nnns1	N	14.018

**NCCC(=O)C=CCO**

ion formed	atom	deprotonation enthalpy (eV)
NC[CH-]C(=O)C=CCO	C	15.056
NCCC(=O)C=CC[O-]	O	15.747
[NH-]CCC(=O)C=CCO	N	16.667

**C=CCC(=NO)P(C)C**

ion formed	atom	deprotonation enthalpy (eV)
C=CCC(=N[O-])P(C)C	O	15.358